Electron affinities of radicals (computed, gas phase, 298.15 K, from a machine-learned potential, ±0.6 kcal/mol)

| radical | anion | electron affinity (kcal/mol) |
| --- | --- | --- |
| [CH2]C(=O)Nc1cc(C(C)C)cc([N+](=O)[O-])c1 | [CH2-]C(=O)Nc1cc(C(C)C)cc([N+](=O)[O-])c1 | 53.6 |
| CC(=O)[N]c1cc(C(C)C)cc([N+](=O)[O-])c1 | CC(=O)[N-]c1cc(C(C)C)cc([N+](=O)[O-])c1 | 74.1 |
| [CH2]C(=O)Nc1cc(C)cc(C=O)c1 | [CH2-]C(=O)Nc1cc(C)cc(C=O)c1 | 49.7 |
| CC(=O)[N]c1cc(C)cc(C=O)c1 | CC(=O)[N-]c1cc(C)cc(C=O)c1 | 69.3 |